# Computed effects of one substituent (gas phase, 298.15 K, ±0.5 kcal/mol)

## Bond dissociation enthalpy

substituent        molecule                       product                                  bond dissociation enthalpy (kcal/mol)
4-nitrophenyl      O=[N+]([O-])c1ccc(C=C=CCO)cc1  [CH]=C=Cc1ccc([N+](=O)[O-])cc1 + [CH2]O  70.0
dimethylamino      CN(C)C=C=CCO                   [CH]=C=CN(C)C + [CH2]O                   71.4
dimethylphosphino  CP(C)C=C=CCO                   [CH]=C=CP(C)C + [CH2]O                   74.8
H                  C=C=CCO                        [CH]=C=C + [CH2]O                        76.4
methylsulfinyl     CS(=O)C=C=CCO                  [CH]=C=CS(C)=O + [CH2]O                  79.1

## Deprotonation enthalpy

substituent  molecule                           product                                deprotonation enthalpy (kcal/mol)
nitro        O=[N+]([O-])CNc1cccc(Cc2ccccc2)c1  O=[N+]([O-])[CH-]Nc1cccc(Cc2ccccc2)c1  348.1
formyl       O=CCNc1cccc(Cc2ccccc2)c1           O=C[CH-]Nc1cccc(Cc2ccccc2)c1           351.6
acetyl       CC(=O)CNc1cccc(Cc2ccccc2)c1        CC(=O)[CH-]Nc1cccc(Cc2ccccc2)c1        354.0
carboxy      O=C(O)CNc1cccc(Cc2ccccc2)c1        O=C(O)[CH-]Nc1cccc(Cc2ccccc2)c1        358.1
carbamoyl    NC(=O)CNc1cccc(Cc2ccccc2)c1        NC(=O)[CH-]Nc1cccc(Cc2ccccc2)c1        366.6